Calculated reaction thermochemistry (gas phase, 298.15 K, machine-learned potential, ±0.7 kcal/mol):

reaction                                                                                                              ΔH (kcal/mol)  ΔG (kcal/mol)
CCc1ccno1 + chlorine (ClCl) ⇌ CCc1cc(Cl)no1 + hydrogen chloride (Cl)                                                  -26.6          -26.1
CCc1ccno1 + nitric acid (O[N+](=O)[O-]) ⇌ CCc1oncc1[N+](=O)[O-] + water (O)                                           -26.1          -24.6
CCc1ccon1 + nitric acid (O[N+](=O)[O-]) ⇌ CCc1cc([N+](=O)[O-])on1 + water (O)                                         -21.5          -20.3
CCc1ccon1 + chlorine (ClCl) ⇌ CCc1nocc1Cl + hydrogen chloride (Cl)                                                    -25.3          -24.7
CN(C)c1cc(-c2ccc(C#N)cc2)no1 + chlorine (ClCl) ⇌ CN(C)c1cc(-c2ccc(C#N)cc2Cl)no1 + hydrogen chloride (Cl)              -26.0          -25.2
CN(C)c1cc(-c2ccc(C#N)cc2)no1 + nitric acid (O[N+](=O)[O-]) ⇌ CN(C)c1cc(-c2ccc(C#N)cc2[N+](=O)[O-])no1 + water (O)     -22.8          -21.3
CN(C)c1cc(-c2ccc(C(F)(F)F)cc2)on1 + chlorine (ClCl) ⇌ CN(C)c1cc(-c2ccc(C(F)(F)F)cc2Cl)on1 + hydrogen chloride (Cl)    -26.5          -25.6
CN(C)c1cc(-c2ccc(C(F)(F)F)cc2)on1 + chlorine (ClCl) ⇌ CN(C)c1cc(-c2ccc(C(F)(F)F)c(Cl)c2)on1 + hydrogen chloride (Cl)  -25.9          -25.0
CN(C)c1cc(C#N)no1 + nitric acid (O[N+](=O)[O-]) ⇌ CN(C)c1onc(C#N)c1[N+](=O)[O-] + water (O)                           -20.7          -19.2
CN(C)c1cc(C#N)no1 + chlorine (ClCl) ⇌ CN(CCl)c1cc(C#N)no1 + hydrogen chloride (Cl)                                    -30.5          -29.6
CN(C)c1cc(C(N)=O)on1 + chlorine (ClCl) ⇌ CN(C)c1noc(C(N)=O)c1Cl + hydrogen chloride (Cl)                              -22.0          -21.2
CN(C)c1cc(C(N)=O)on1 + nitric acid (O[N+](=O)[O-]) ⇌ CN(C)c1noc(C(N)=O)c1[N+](=O)[O-] + water (O)                     -17.0          -14.7
CN(C)c1cc(C=O)on1 + methanol (CO) ⇌ COC(O)c1cc(N(C)C)no1                                                              -10.0          2.6
CN(C)c1cc(C=O)on1 + water (O) ⇌ CN(C)c1cc(C(O)O)on1                                                                   -5.2           6.1
CN(C)c1cc(CC(=O)O)no1 + chlorine (ClCl) ⇌ CN(C)c1cc(C(Cl)C(=O)O)no1 + hydrogen chloride (Cl)                          -23.5          -22.9
CN(C)c1cc(CC(=O)O)no1 + methane (C) ⇌ acetic acid (CC(=O)O) + Cc1cc(N(C)C)on1                                         0.2            -2.6
CN(C)c1cc(F)on1 + chlorine (ClCl) ⇌ CN(C)c1noc(F)c1Cl + hydrogen chloride (Cl)                                        -22.1          -21.4
CN(C)c1cc(F)on1 + nitric acid (O[N+](=O)[O-]) ⇌ CN(C)c1noc(F)c1[N+](=O)[O-] + water (O)                               -19.5          -17.7
CN(C)c1cc(S(C)(=O)=O)no1 + chlorine (ClCl) ⇌ CN(C)c1onc(S(C)(=O)=O)c1Cl + hydrogen chloride (Cl)                      -20.8          -20.2
CN(C)c1cc(S(C)(=O)=O)no1 + chlorine (ClCl) ⇌ CN(CCl)c1cc(S(C)(=O)=O)no1 + hydrogen chloride (Cl)                      -30.7          -29.7
CN(C)c1cc(S)no1 + nitric acid (O[N+](=O)[O-]) ⇌ CN(C)c1onc(S)c1[N+](=O)[O-] + water (O)                               -25.1          -23.1
CN(C)c1cc(S)no1 + chlorine (ClCl) ⇌ CN(CCl)c1cc(S)no1 + hydrogen chloride (Cl)                                        -31.3          -30.4
CN(C)c1cc([N+](=O)[O-])no1 + 3 hydrogen ([H][H]) ⇌ CN(C)c1cc(N)no1 + 2 water (O)                                      -118.5         -115.0
CN(C)c1cc([N+](=O)[O-])no1 + nitric acid (O[N+](=O)[O-]) ⇌ CN(C)c1onc([N+](=O)[O-])c1[N+](=O)[O-] + water (O)         -17.9          -16.4